Conformers (computed, isolated molecules, atoms numbered as in the SMILES, hydrogens last, ±0.4 kJ/mol):

**C[C@@H]1CC[C@@H](C(F)F)N[C@@H](Sc2nc(C(F)(F)F)no2)C[C@H]1NO**

{"conformer": "1", "shape": "C4-C5-C6-F7 69°; N9-C10-S11-C12 -159°; C10-S11-C12-N13 -1°; N13-C14-C15-F16 -177°; C21-C22-N23-O24 -79°", "energy_above_the_lowest_kj_per_mol": 0.0}
{"conformer": "2", "shape": "C4-C5-C6-F7 61°; N9-C10-S11-C12 -164°; C10-S11-C12-N13 9°; N13-C14-C15-F16 57°; C21-C22-N23-O24 -78°", "energy_above_the_lowest_kj_per_mol": 2.8}
{"conformer": "3", "shape": "C4-C5-C6-F7 -176°; N9-C10-S11-C12 -70°; C10-S11-C12-N13 172°; N13-C14-C15-F16 58°; C21-C22-N23-O24 -74°", "energy_above_the_lowest_kj_per_mol": 9.0}
{"conformer": "4", "shape": "C4-C5-C6-F7 70°; N9-C10-S11-C12 55°; C10-S11-C12-N13 -172°; N13-C14-C15-F16 -59°; C21-C22-N23-O24 -74°", "energy_above_the_lowest_kj_per_mol": 9.6}
{"conformer": "5", "shape": "C4-C5-C6-F7 -68°; N9-C10-S11-C12 -72°; C10-S11-C12-N13 5°; N13-C14-C15-F16 179°; C21-C22-N23-O24 -57°", "energy_above_the_lowest_kj_per_mol": 10.6}

**C[C@@H]1CC[C@@H](C(F)F)N[C@H](Sc2nc(C(F)(F)F)no2)C[C@H]1NO**

{"conformer": "1", "shape": "C4-C5-C6-F7 177°; N9-C10-S11-C12 97°; C10-S11-C12-N13 6°; N13-C14-C15-F16 60°; C21-C22-N23-O24 51°", "energy_above_the_lowest_kj_per_mol": 0.0}
{"conformer": "2", "shape": "C4-C5-C6-F7 -57°; N9-C10-S11-C12 -60°; C10-S11-C12-N13 1°; N13-C14-C15-F16 59°; C21-C22-N23-O24 -44°", "energy_above_the_lowest_kj_per_mol": 3.7}
{"conformer": "3", "shape": "C4-C5-C6-F7 -177°; N9-C10-S11-C12 84°; C10-S11-C12-N13 -150°; N13-C14-C15-F16 60°; C21-C22-N23-O24 78°", "energy_above_the_lowest_kj_per_mol": 5.8}
{"conformer": "4", "shape": "C4-C5-C6-F7 -53°; N9-C10-S11-C12 -175°; C10-S11-C12-N13 -27°; N13-C14-C15-F16 -173°; C21-C22-N23-O24 71°", "energy_above_the_lowest_kj_per_mol": 6.1}
{"conformer": "5", "shape": "C4-C5-C6-F7 -178°; N9-C10-S11-C12 86°; C10-S11-C12-N13 -153°; N13-C14-C15-F16 179°; C21-C22-N23-O24 -56°", "energy_above_the_lowest_kj_per_mol": 8.8}

**C[C@@H]1CC[C@H](C(F)F)N[C@@H](Sc2nc(C(F)(F)F)no2)C[C@@H]1NO**

{"conformer": "1", "shape": "C4-C5-C6-F7 -73°; N9-C10-S11-C12 -61°; C10-S11-C12-N13 -8°; N13-C14-C15-F16 -58°; C21-C22-N23-O24 58°", "energy_above_the_lowest_kj_per_mol": 0.0}
{"conformer": "2", "shape": "C4-C5-C6-F7 -179°; N9-C10-S11-C12 -65°; C10-S11-C12-N13 176°; N13-C14-C15-F16 -179°; C21-C22-N23-O24 53°; hydrogen bond N23-H···N9 2.25 Å", "energy_above_the_lowest_kj_per_mol": 5.3}
{"conformer": "3", "shape": "C4-C5-C6-F7 -178°; N9-C10-S11-C12 -152°; C10-S11-C12-N13 3°; N13-C14-C15-F16 61°; C21-C22-N23-O24 53°; hydrogen bond N23-H···N9 2.24 Å", "energy_above_the_lowest_kj_per_mol": 11.9}
{"conformer": "4", "shape": "C4-C5-C6-F7 -61°; N9-C10-S11-C12 -63°; C10-S11-C12-N13 -4°; N13-C14-C15-F16 -59°; C21-C22-N23-O24 69°", "energy_above_the_lowest_kj_per_mol": 12.0}
{"conformer": "5", "shape": "C4-C5-C6-F7 52°; N9-C10-S11-C12 -64°; C10-S11-C12-N13 174°; N13-C14-C15-F16 179°; C21-C22-N23-O24 168°", "energy_above_the_lowest_kj_per_mol": 16.4}